A relaxed molecule: calculated positions (Å); atoms in the order of the SMILES, hydrogens last

## OC/C=C/OCBr

atom x y z
O1 2.339 1.525 0.134
C2 0.994 1.689 -0.297
C3 0.143 0.518 0.073
C4 -0.430 -0.227 -0.872
O5 -1.229 -1.323 -0.707
C6 -1.552 -1.691 0.582
Br7 -0.087 -2.618 1.502
H8 2.635 0.663 -0.166
H9 0.644 2.593 0.195
H10 0.947 1.857 -1.378
H11 0.062 0.279 1.124
H12 -0.309 -0.015 -1.924
H13 -2.354 -2.412 0.525
H14 -1.802 -0.839 1.208

Angles: O1–C2–C3 112°, C2–C3–C4 120°, C3–C4–O5 128°, C4–O5–C6 118°, O5–C6–Br7 113°